Calculated conformers of C/C=C(/O)CCCl (isolated molecules, atoms numbered as in the SMILES, hydrogens last, ±0.4 kJ/mol)

| conformer | shape | ΔE (kJ/mol) |
| --- | --- | --- |
| 1 | C2-C3-O4-H12 -4°; C2-C3-C5-C6 111°; C3-C5-C6-Cl7 -68° | 0.00 |
| 2 | C2-C3-O4-H12 -1°; C2-C3-C5-C6 106°; C3-C5-C6-Cl7 177° | 1.01 |
| 3 | C2-C3-O4-H12 -156°; C2-C3-C5-C6 107°; C3-C5-C6-Cl7 69° | 6.83 |
| 4 | C2-C3-O4-H12 -3°; C2-C3-C5-C6 75°; C3-C5-C6-Cl7 62° | 8.99 |
| 5 | C2-C3-O4-H12 -158°; C2-C3-C5-C6 -97°; C3-C5-C6-Cl7 -175° | 9.39 |